## Electron affinities of radicals, computed (isolated molecules, 298.15 K, ±0.5 kcal/mol)

{"radical": "CN(C)[C](C=O)CS", "anion": "CN(C)[C-](C=O)CS", "electron_affinity_kcal_per_mol": 38.1}
{"radical": "CN(C)C(C=O)C[S]", "anion": "CN(C)C(C=O)C[S-]", "electron_affinity_kcal_per_mol": 55.5}
{"radical": "CN(C)C[CH]C=O", "anion": "CN(C)C[CH-]C=O", "electron_affinity_kcal_per_mol": 44.9}
{"radical": "COC(=O)[C](C)C=O", "anion": "COC(=O)[C-](C)C=O", "electron_affinity_kcal_per_mol": 60.1}
{"radical": "COCC[C](C)C=O", "anion": "COCC[C-](C)C=O", "electron_affinity_kcal_per_mol": 37.5}
{"radical": "CP(C)C[C](C=O)C=O", "anion": "CP(C)C[C-](C=O)C=O", "electron_affinity_kcal_per_mol": 66.4}
{"radical": "CSC[C](F)C=O", "anion": "CSC[C-](F)C=O", "electron_affinity_kcal_per_mol": 46.4}
{"radical": "N#C[C](C=O)CF", "anion": "N#C[C-](C=O)CF", "electron_affinity_kcal_per_mol": 76.3}
{"radical": "[NH]C(=O)C(C=O)CCF", "anion": "[NH-]C(=O)C(C=O)CCF", "electron_affinity_kcal_per_mol": 79.7}
{"radical": "NC(=O)[C](C=O)CCF", "anion": "NC(=O)[C-](C=O)CCF", "electron_affinity_kcal_per_mol": 67.8}